Computed electron affinities of radicals (isolated molecules, 298.15 K, from a machine-learned potential, ±1.9 kJ/mol)

radical: anion, electron affinity (kJ/mol)
[NH]CCCCC1CCC1: [NH-]CCCCC1CCC1, 76.1
[NH]CCCCC1CC1: [NH-]CCCCC1CC1, 77.2
NC(=O)[CH]CCC1CC1: NC(=O)[CH-]CCC1CC1, 142.5
NC(=O)[CH]CCCF: NC(=O)[CH-]CCCF, 154.0
NCCC[CH]C(N)=O: NCCC[CH-]C(N)=O, 161.4
NCC[CH]C(=O)O: NCC[CH-]C(=O)O, 174.4
NC(=O)[CH]CCCCl: NC(=O)[CH-]CCCCl, 174.5
NC(=O)[CH]CCS: NC(=O)[CH-]CCS, 176.6
NCC[CH]C=O: NCC[CH-]C=O, 188.3
NC(=O)[CH]CCCCO: NC(=O)[CH-]CCCCO, 195.1
NC(=O)[CH]CC[N+](=O)[O-]: NC(=O)[CH-]CC[N+](=O)[O-], 198.3
NC(=O)[CH]CCC(N)=O: NC(=O)[CH-]CCC(N)=O, 209.2
NC(=O)CCC[S]: NC(=O)CCC[S-], 254.1
[NH]C(=O)CCCC1CC1: [NH-]C(=O)CCCC1CC1, 278.1
[NH]C(=O)CCCCF: [NH-]C(=O)CCCCF, 291.2
[NH]C(=O)CCCCCl: [NH-]C(=O)CCCCCl, 295.7
[NH]C(=O)CCCCN: [NH-]C(=O)CCCCN, 297.0
[NH]C(=O)CCCS: [NH-]C(=O)CCCS, 306.2
[NH]C(=O)CCC[N+](=O)[O-]: [NH-]C(=O)CCC[N+](=O)[O-], 313.2
[NH]C(=O)CCCCCO: [NH-]C(=O)CCCCCO, 316.3
NCCCC([O])=O: NCCCC(=O)[O-], 336.1
[NH]C(=O)CCCC(N)=O: [NH-]C(=O)CCCC(N)=O, 339.0